Bond dissociation enthalpies, calculated (gas phase, 298.15 K, from a machine-learned potential, ±2 kJ/mol)

Sc1c[nH]c2cc(C3CC3)ccc12

bond: radicals formed, bond dissociation enthalpy (kJ/mol)
- S-H: [S]c1c[nH]c2cc(C3CC3)ccc12 + [H] (hydrogen atom), 311
- N-H: SC1=C[N]c2cc(C3CC3)ccc21 + [H] (hydrogen atom), 358
- C-S: [SH] (sulfanyl radical) + [c]1c[nH]c2cc(C3CC3)ccc12, 399
- C-H: Sc1c[nH]c2cc([C]3CC3)ccc12 + [H] (hydrogen atom), 404
- C-H: Sc1c[nH]c2cc(C3[CH]C3)ccc12 + [H] (hydrogen atom), 454
- C-H: Sc1c[nH]c2cc(C3CC3)[c]cc12 + [H] (hydrogen atom), 469
- C-C: Sc1c[nH]c2c[c]ccc12 + [CH]1CC1, 470
- C-H: Sc1c[nH]c2[c]c(C3CC3)ccc12 + [H] (hydrogen atom), 473
- C-H: Sc1c[nH]c2cc(C3CC3)c[c]c12 + [H] (hydrogen atom), 476
- C-H: Sc1[c][nH]c2cc(C3CC3)ccc12 + [H] (hydrogen atom), 492

Sc1c[nH]c2cc(Cc3ccccc3)ccc12

- S-H: [S]c1c[nH]c2cc(Cc3ccccc3)ccc12 + [H] (hydrogen atom), 312
- C-H: Sc1c[nH]c2cc([CH]c3ccccc3)ccc12 + [H] (hydrogen atom), 345
- N-H: SC1=C[N]c2cc(Cc3ccccc3)ccc21 + [H] (hydrogen atom), 362
- C-C: [CH2]c1ccc2c(S)c[nH]c2c1 + [c]1ccccc1 (phenyl radical), 376
- C-C: Sc1c[nH]c2c[c]ccc12 + [CH2]c1ccccc1 (benzyl radical), 381
- C-S: [SH] (sulfanyl radical) + [c]1c[nH]c2cc(Cc3ccccc3)ccc12, 400
- C-H: Sc1c[nH]c2cc(Cc3c[c]ccc3)ccc12 + [H] (hydrogen atom), 470
- C-H: Sc1c[nH]c2cc(Cc3cc[c]cc3)ccc12 + [H] (hydrogen atom), 472
- C-H: Sc1c[nH]c2cc(Cc3[c]cccc3)ccc12 + [H] (hydrogen atom), 472
- C-H: Sc1c[nH]c2cc(Cc3ccccc3)[c]cc12 + [H] (hydrogen atom), 472
- C-H: Sc1c[nH]c2[c]c(Cc3ccccc3)ccc12 + [H] (hydrogen atom), 475
- C-H: Sc1c[nH]c2cc(Cc3ccccc3)c[c]c12 + [H] (hydrogen atom), 476
- C-H: Sc1[c][nH]c2cc(Cc3ccccc3)ccc12 + [H] (hydrogen atom), 495

Sc1c[nH]c2cc(Cl)ccc12

- S-H: [S]c1c[nH]c2cc(Cl)ccc12 + [H] (hydrogen atom), 314
- N-H: SC1=C[N]c2cc(Cl)ccc21 + [H] (hydrogen atom), 363
- C-S: [SH] (sulfanyl radical) + Clc1ccc2[c]c[nH]c2c1, 399
- C-Cl: Sc1c[nH]c2c[c]ccc12 + [Cl] (chlorine atom), 406
- C-H: Sc1c[nH]c2cc(Cl)c[c]c12 + [H] (hydrogen atom), 478
- C-H: Sc1c[nH]c2cc(Cl)[c]cc12 + [H] (hydrogen atom), 480
- C-H: Sc1c[nH]c2[c]c(Cl)ccc12 + [H] (hydrogen atom), 483
- C-H: Sc1[c][nH]c2cc(Cl)ccc12 + [H] (hydrogen atom), 503